Computed conformers (isolated molecules, atoms numbered as in the SMILES, hydrogens last, from a machine-learned potential, ±0.4 kJ/mol)

CNCSCc1cc(N(C)[C@H](NC)C(=O)O)n[nH]1

conformer: shape, ΔE (kJ/mol)
- 1: C1-N2-C3-S4 -55°; N2-C3-S4-C5 -55°; C3-S4-C5-C6 -57°; S4-C5-C6-C7 137°; C7-C8-N9-C10 8°, 0.00
- 2: C1-N2-C3-S4 68°; N2-C3-S4-C5 54°; C3-S4-C5-C6 50°; S4-C5-C6-C7 90°; C7-C8-N9-C10 17°; hydrogen bond O16-H···N12 1.88 Å, 0.65
- 3: C1-N2-C3-S4 -175°; N2-C3-S4-C5 -56°; C3-S4-C5-C6 -47°; S4-C5-C6-C7 -95°; C7-C8-N9-C10 31°; hydrogen bond O16-H···N12 1.87 Å; hydrogen bond N18-H···N2 2.21 Å, 3.64
- 4: C1-N2-C3-S4 -61°; N2-C3-S4-C5 92°; C3-S4-C5-C6 51°; S4-C5-C6-C7 51°; C7-C8-N9-C10 18°; hydrogen bond O16-H···N12 1.88 Å, 12.21
- 5: C1-N2-C3-S4 -177°; N2-C3-S4-C5 64°; C3-S4-C5-C6 59°; S4-C5-C6-C7 -129°; C7-C8-N9-C10 38°, 22.30

S[C@@H]1CC[C@@H](Br)CC1

- 1: H9-S1-C2-C3 63°; S1 on C2 equatorial; Br6 on C5 equatorial, 0.00
- 2: H9-S1-C2-C3 -60°; S1 on C2 equatorial; Br6 on C5 equatorial, 0.79
- 3: H9-S1-C2-C3 -176°; S1 on C2 axial; Br6 on C5 axial, 2.38
- 4: H9-S1-C2-C3 64°; S1 on C2 axial; Br6 on C5 axial, 4.44
- 5: H9-S1-C2-C3 -64°, 25.01

N#C[C@](N)(CC(=O)O)C(F)(F)F

- 1: C2-C3-N4-H13 -63°; C2-C3-C5-C6 62°; C3-C5-C6-O7 17°; C5-C6-O8-H17 -178°; C2-C3-C9-F10 -66°; hydrogen bond N4-H···O7 2.15 Å, 0.00
- 2: C2-C3-N4-H13 -172°; C2-C3-C5-C6 175°; C3-C5-C6-O7 -37°; C5-C6-O8-H17 177°; C2-C3-C9-F10 -63°; hydrogen bond N4-H···O7 2.09 Å, 7.64
- 3: C2-C3-N4-H13 54°; C2-C3-C5-C6 51°; C3-C5-C6-O7 -143°; C5-C6-O8-H17 -180°; C2-C3-C9-F10 -67°, 9.44
- 4: C2-C3-N4-H13 -180°; C2-C3-C5-C6 64°; C3-C5-C6-O7 8°; C5-C6-O8-H17 -179°; C2-C3-C9-F10 65°; hydrogen bond N4-H···O7 2.24 Å, 11.03
- 5: C2-C3-N4-H13 63°; C2-C3-C5-C6 -174°; C3-C5-C6-O7 124°; C5-C6-O8-H17 -179°; C2-C3-C9-F10 60°, 13.94

C=Cc1cccc(S(=O)(=O)NCO)c1

- 1: C1-C2-C3-C4 10°; C6-C7-S8-O9 138°; C7-S8-N11-C12 88°; S8-N11-C12-O13 73°; N11-C12-O13-H24 -63°; hydrogen bond O13-H···O10 2.16 Å, 0.00
- 2: C1-C2-C3-C4 4°; C6-C7-S8-O9 145°; C7-S8-N11-C12 89°; S8-N11-C12-O13 73°; N11-C12-O13-H24 -63°; hydrogen bond O13-H···O10 2.15 Å, 0.03
- 3: C1-C2-C3-C4 -9°; C6-C7-S8-O9 140°; C7-S8-N11-C12 88°; S8-N11-C12-O13 73°; N11-C12-O13-H24 -62°; hydrogen bond O13-H···O10 2.15 Å, 0.09
- 4: C1-C2-C3-C4 -165°; C6-C7-S8-O9 152°; C7-S8-N11-C12 93°; S8-N11-C12-O13 72°; N11-C12-O13-H24 -64°; hydrogen bond O13-H···O10 2.16 Å, 0.20
- 5: C1-C2-C3-C4 -172°; C6-C7-S8-O9 145°; C7-S8-N11-C12 -179°; S8-N11-C12-O13 -76°; N11-C12-O13-H24 60°, 13.05

CCc1ccnnc1C(C)(C)C

- 1: C1-C2-C3-C4 -74°; N7-C8-C9-C10 124°, 0.00
- 2: C1-C2-C3-C4 -14°; N7-C8-C9-C10 -13°, 3.71
- 3: C1-C2-C3-C4 -97°; N7-C8-C9-C10 -165°, 6.77

CC(=O)OCC(=O)C(F)(F)F

- 1: C1-C2-O4-C5 175°; C2-O4-C5-C6 -72°; O4-C5-C6-O7 -7°; C5-C6-C8-F9 -68°, 0.00
- 2: C1-C2-O4-C5 180°; C2-O4-C5-C6 72°; O4-C5-C6-O7 -154°; C5-C6-C8-F9 48°, 5.95
- 3: C1-C2-O4-C5 -180°; C2-O4-C5-C6 180°; O4-C5-C6-O7 0°; C5-C6-C8-F9 -59°, 8.76
- 4: C1-C2-O4-C5 -178°; C2-O4-C5-C6 161°; O4-C5-C6-O7 146°; C5-C6-C8-F9 -41°, 9.55